Conformers of 3-tert-butylpyridine (CC(C)(C)c1cccnc1) (calculated, gas phase, atoms numbered as in the SMILES, hydrogens last, machine-learned potential, ±0.004 eV):

| conformer | shape | relative energy (eV) |
| --- | --- | --- |
| 1 | C1-C2-C5-C6 0° | 0.000 |
| 2 | C1-C2-C5-C6 -180° | 0.001 |